**Deprotonation enthalpies, calculated (gas phase, 298.15 K, ±0.02 eV)**

NC(CCO)C[N+](=O)[O-]:

ion formed: atom, deprotonation enthalpy (eV)
- NC([CH-][N+](=O)[O-])CCO: C, 14.866
- NC(CC[O-])C[N+](=O)[O-]: O, 15.593
- [NH-]C(CCO)C[N+](=O)[O-]: N, 15.758

O=Cc1ccc(O)s1:

- O=Cc1ccc([O-])s1: O, 13.877

Nc1ncno1:

- [NH-]c1ncno1: N, 15.056